Enthalpies of homolysis of O=CC=CC=C[N+](=O)[O-], computed (isolated molecules, 298.15 K, ±0.02 eV):

{"bond": "C-C", "radicals_formed": "[CH]=O + [CH]=CC=C[N+](=O)[O-]", "enthalpy_of_homolysis_ev": 4.212}
{"bond": "C-C", "radicals_formed": "[CH]=CC=O + [CH]=C[N+](=O)[O-]", "enthalpy_of_homolysis_ev": 5.180}
{"bond": "C-H", "radicals_formed": "O=[C]C=CC=C[N+](=O)[O-] + [H]", "enthalpy_of_homolysis_ev": 3.484}
{"bond": "C-H", "radicals_formed": "O=C[C]=CC=C[N+](=O)[O-] + [H]", "enthalpy_of_homolysis_ev": 4.939}
{"bond": "C-H", "radicals_formed": "O=CC=[C]C=C[N+](=O)[O-] + [H]", "enthalpy_of_homolysis_ev": 4.365}
{"bond": "C-H", "radicals_formed": "O=CC=C[C]=C[N+](=O)[O-] + [H]", "enthalpy_of_homolysis_ev": 4.429}
{"bond": "C-H", "radicals_formed": "O=CC=CC=[C][N+](=O)[O-] + [H]", "enthalpy_of_homolysis_ev": 5.087}
{"bond": "C-N", "radicals_formed": "[CH]=CC=CC=O + O=[N+][O-]", "enthalpy_of_homolysis_ev": 3.060}